Calculated conformers (isolated molecules, atoms numbered as in the SMILES, hydrogens last, from a machine-learned potential, ±0.4 kJ/mol)

**CC(=O)N[C@H](O)/C=C\C(=O)CCO**

conformer	shape	energy above the lowest (kJ/mol)
1	C1-C2-N4-C5 -170°; C2-N4-C5-O6 -61°; N4-C5-O6-H19 59°; N4-C5-C7-C8 -80°; C7-C8-C9-O10 19°; hydrogen bond O6-H···O3 2.00 Å; hydrogen bond O13-H···O10 2.19 Å	0.0
2	C1-C2-N4-C5 176°; C2-N4-C5-O6 -161°; N4-C5-O6-H19 170°; N4-C5-C7-C8 -143°; C7-C8-C9-O10 -43°; hydrogen bond O13-H···O3 1.91 Å	0.4
3	C1-C2-N4-C5 -169°; C2-N4-C5-O6 -61°; N4-C5-O6-H19 58°; N4-C5-C7-C8 -79°; C7-C8-C9-O10 19°; hydrogen bond O6-H···O3 1.99 Å	9.2
4	C1-C2-N4-C5 172°; C2-N4-C5-O6 -170°; N4-C5-O6-H19 169°; N4-C5-C7-C8 -173°; C7-C8-C9-O10 -20°; hydrogen bond O6-H···O10 1.92 Å	11.9

**CC(=O)N[C@H](O)/C=C/C(=O)[S@](C)=O**

conformer	shape	energy above the lowest (kJ/mol)
1	C1-C2-N4-C5 176°; C2-N4-C5-O6 -61°; N4-C5-O6-H19 64°; N4-C5-C7-C8 130°; C7-C8-C9-O10 -166°; hydrogen bond O6-H···O3 2.18 Å	0.0
2	C1-C2-N4-C5 177°; C2-N4-C5-O6 -61°; N4-C5-O6-H19 64°; N4-C5-C7-C8 128°; C7-C8-C9-O10 -166°; hydrogen bond O6-H···O3 2.19 Å	0.8
3	C1-C2-N4-C5 174°; C2-N4-C5-O6 -63°; N4-C5-O6-H19 66°; N4-C5-C7-C8 125°; C7-C8-C9-O10 -1°; hydrogen bond O6-H···O3 2.26 Å	2.1
4	C1-C2-N4-C5 -174°; C2-N4-C5-O6 51°; N4-C5-O6-H19 -59°; N4-C5-C7-C8 -14°; C7-C8-C9-O10 3°; hydrogen bond O6-H···O3 2.04 Å	6.0
5	C1-C2-N4-C5 178°; C2-N4-C5-O6 -60°; N4-C5-O6-H19 63°; N4-C5-C7-C8 -91°; C7-C8-C9-O10 -2°; hydrogen bond O6-H···O3 2.14 Å	8.0

**CC(=O)N[C@H](O)/C=C\C(=O)[S@](C)=O**

conformer	shape	energy above the lowest (kJ/mol)
1	C1-C2-N4-C5 179°; C2-N4-C5-O6 56°; N4-C5-O6-H19 -55°; N4-C5-C7-C8 -75°; C7-C8-C9-O10 8°; hydrogen bond O6-H···O3 2.01 Å	0.0
2	C1-C2-N4-C5 174°; C2-N4-C5-O6 50°; N4-C5-O6-H19 -49°; N4-C5-C7-C8 -110°; C7-C8-C9-O10 -144°; hydrogen bond N4-H···O13 2.05 Å; hydrogen bond O6-H···O3 1.91 Å	2.1
3	C1-C2-N4-C5 -173°; C2-N4-C5-O6 -65°; N4-C5-O6-H19 62°; N4-C5-C7-C8 -77°; C7-C8-C9-O10 9°; hydrogen bond O6-H···O3 2.12 Å	5.3
4	C1-C2-N4-C5 -170°; C2-N4-C5-O6 -66°; N4-C5-O6-H19 62°; N4-C5-C7-C8 -78°; C7-C8-C9-O10 12°; hydrogen bond O6-H···O3 2.11 Å	5.4

**CC(=O)N[C@H](O)/C=C\C(=O)[Si](C)(C)C**

conformer	shape	energy above the lowest (kJ/mol)
1	C1-C2-N4-C5 173°; C2-N4-C5-O6 56°; N4-C5-O6-H20 -53°; N4-C5-C7-C8 -77°; C7-C8-C9-O10 17°; hydrogen bond O6-H···O3 1.98 Å	0.0
2	C1-C2-N4-C5 -170°; C2-N4-C5-O6 -58°; N4-C5-O6-H20 57°; N4-C5-C7-C8 -79°; C7-C8-C9-O10 27°; hydrogen bond O6-H···O3 1.96 Å	5.3
3	C1-C2-N4-C5 -166°; C2-N4-C5-O6 -59°; N4-C5-O6-H20 56°; N4-C5-C7-C8 -79°; C7-C8-C9-O10 25°; hydrogen bond O6-H···O3 1.95 Å	5.5
4	C1-C2-N4-C5 174°; C2-N4-C5-O6 -171°; N4-C5-O6-H20 170°; N4-C5-C7-C8 -172°; C7-C8-C9-O10 -25°; hydrogen bond O6-H···O10 1.92 Å	7.3
5	C1-C2-N4-C5 175°; C2-N4-C5-O6 -172°; N4-C5-O6-H20 170°; N4-C5-C7-C8 -170°; C7-C8-C9-O10 -28°; hydrogen bond O6-H···O10 1.92 Å	7.5